## Calculated geometry (gas phase, Å, at the energy minimum)

37
C12H19N3O2S
C 2.7467 1.1827 1.0803
H 1.4296 2.6405 1.9276
H 0.1805 1.8594 -2.0872
C 0.9351 2.4761 -0.1507
N 0.8978 -3.8822 -2.0670
H -1.4046 0.9465 -0.5034
C 0.7445 -4.8267 -3.0534
C -0.4466 0.4297 -0.6192
O -0.8164 1.6582 1.9950
C 0.1201 -2.8679 -2.3118
C -2.8926 1.9043 3.1066
C 0.5856 1.4094 -1.1814
H 1.7252 3.1219 -0.5372
N 0.0533 -0.1274 0.6377
H 3.0518 0.7847 2.0483
H -0.4230 -5.1025 -4.8918
H -2.4546 2.5973 3.8215
O -1.4329 -0.5373 -2.5834
C 1.3821 1.8533 1.1737
H 0.0597 3.1014 0.0290
H -2.3067 0.2212 1.9112
H 0.6582 0.3385 2.5442
H 0.7195 -1.8012 -0.6673
C -0.6695 -0.6647 -1.6440
H -3.7136 1.3753 3.5879
H 1.4780 0.8470 -1.4648
H 2.7417 0.3570 0.3712
C -1.8529 0.9250 2.6185
H 3.5000 1.9024 0.7611
H -1.4418 0.3429 3.4524
H -3.2911 2.4762 2.2711
S -0.8495 -2.9755 -3.7374
H -0.6014 -0.8084 1.0021
C 0.3178 0.8757 1.6513
C -0.1470 -4.5191 -4.0310
N 0.0944 -1.7790 -1.4602
H 1.3224 -5.7349 -2.9996

Structure: CCO[C@H]1N[C@H](C(=O)Nc2nccs2)CC[C@@H]1C

30
C9H14ClN3O3
H -1.7326 -2.1445 0.4259
H -1.7381 -0.5800 2.7286
C -1.5126 -1.0943 0.2119
N 3.2681 0.3657 -2.0881
N -1.4115 -0.7597 -1.2113
C -0.2892 0.1696 -0.9292
H -2.2577 -0.3388 -1.5746
H 0.5132 0.7992 -2.8187
C 4.2659 0.8698 -1.2950
O 0.2366 0.1288 1.5280
H -3.8806 0.1459 3.7947
H 0.0801 -1.5903 -2.4121
C -2.6836 -0.6087 2.1858
O -2.4609 -0.2673 0.8205
H -3.2453 1.3902 2.7108
H 3.3830 -0.1549 -2.9404
N 2.2985 1.1696 -0.2755
C 3.6602 1.3721 -0.1828
C -3.6627 0.3865 2.7552
O 0.9564 -1.1844 -2.5033
H -0.5975 1.1933 -0.7163
C 0.7905 0.1270 -1.9961
H 0.6464 -1.4265 0.2185
H -4.5938 0.3715 2.1917
C 2.1000 0.5647 -1.4272
H 4.1171 1.8509 0.6633
H -3.0855 -1.6271 2.2370
H 0.9911 0.6845 1.2807
Cl 5.8992 0.7897 -1.7614
C -0.0546 -0.6023 0.3795

Structure: CCO[C@H]1N[C@H]([C@H](O)c2ncc(Cl)[nH]2)[C@H]1O

30
C9H14ClN3O3
C -0.8014 0.6461 -3.5423
H 0.4107 -1.5694 3.5008
H -1.5597 0.3926 -4.2832
H -0.1743 1.4384 -3.9486
H -1.2898 1.3268 0.2981
H 2.2540 1.7021 0.7675
O 1.9642 0.0104 2.7208
H 0.7315 1.6150 2.5911
H -0.1879 -0.7598 -0.7600
H -1.3013 1.0270 -2.6529
N -0.3552 -1.2532 2.9316
Cl -2.0615 -3.1766 3.7075
H 0.9808 2.0081 -1.2193
N -1.4760 0.0112 1.5228
H 2.3151 -0.6014 2.0565
N 1.7735 -0.2597 -0.0428
O -0.8071 1.9172 -0.3126
H 2.6371 -0.1766 -0.5664
C 1.4176 1.0149 0.6409
C 0.9167 0.6889 2.0460
C 0.6487 -0.0950 -0.9990
H -3.3169 -1.1056 1.6266
C -1.6124 -1.7881 2.8350
C 0.4476 1.3641 -0.5194
C -2.3007 -1.0020 1.9595
C -0.3182 -0.1691 2.1210
O 1.0847 -0.3031 -2.3037
C 0.0360 -0.5761 -3.2269
H 0.5340 -0.9459 -4.1206
H -0.5897 -1.3811 -2.8279

Structure: CCO[C@H]1N[C@H]([C@H](O)c2ncc(Cl)[nH]2)[C@@H]1O

42
C13H26ClNO
C -2.6891 0.4037 3.4090
C -0.4133 -2.4794 0.4943
H -2.0958 -0.4404 1.0574
H 1.2954 -3.1776 1.5834
C 0.1944 0.8464 -0.9584
H 2.8396 -0.5190 -2.8124
H 1.2479 -3.7043 -0.1023
H -2.2026 2.2399 2.4969
H -3.2500 0.8234 4.2383
H 1.8233 2.4554 -2.4422
H -1.0850 -2.8158 -0.3062
H -0.5438 1.5845 -1.2917
C 1.0075 0.4429 -2.2175
H -0.5107 2.7759 0.9185
H -3.3895 0.1085 2.6327
C 0.1989 -0.5097 -3.0991
H 0.1780 -4.4552 1.0909
C -0.7120 0.8554 1.8284
H -1.0538 1.7404 3.7397
H 0.0711 -1.4819 -2.6227
H 1.6144 2.3266 -0.2630
H -0.7879 -0.1004 -3.3253
H 1.8871 1.4776 -3.9051
C -0.6466 -0.2661 -0.3364
O 0.2422 -1.2919 0.0913
C 1.2820 1.7127 -3.0283
H 0.7573 2.3982 2.0871
C -1.6532 1.3841 2.9001
H 2.2129 -1.0942 -1.2589
C 0.6420 -3.5195 0.7831
C 1.0370 1.4942 0.1417
H 0.3497 2.1643 -3.3715
C 0.1501 1.9826 1.2803
Cl -1.9487 -1.1100 4.0252
C 2.3481 -0.2160 -1.8858
N -1.4739 0.2825 0.7196
H -1.3348 -0.6911 -1.0734
H -0.0532 0.1034 2.2815
H 1.7481 0.7634 0.5289
H -1.0179 -2.3016 1.3898
H 3.0158 0.4757 -1.3725
H 0.7191 -0.6677 -4.0452

Structure: CCO[C@H]1N[C@H](CCCl)CC[C@H]1C(C)(C)C

42
C13H26ClNO
Cl 5.4941 -2.4978 0.6806
C 0.2330 0.3385 0.1021
H 3.0628 -3.1431 -0.7275
H -2.8708 2.0350 -1.7308
N 1.3671 -0.4867 0.4997
H 2.6240 -2.8238 0.9419
H -4.3144 0.1207 -1.1801
H 4.3997 -1.0331 -0.7844
H -1.6186 -2.2023 -1.2523
C -3.4042 -0.4705 -1.0725
C 1.6729 -1.5251 -0.4814
H 1.5132 4.0991 2.1770
H -2.1821 1.6329 1.3453
C -1.0604 -0.4622 -0.0902
H 0.2343 -2.9737 0.1477
H 3.9687 -0.7262 0.9038
C 2.8653 -2.3449 -0.0106
C 1.0614 2.3291 1.0545
H -3.2357 0.2258 1.5081
H 1.0572 2.8317 0.0797
H -3.6388 -1.3303 -0.4420
O 0.0438 1.3369 1.0668
H 0.7818 2.8011 3.1278
H -1.4860 1.1279 -2.3301
H 1.9465 -1.0070 -1.4089
H 2.0372 1.8600 1.1876
H 1.1262 -0.9295 1.3833
H -3.7757 1.6190 0.5712
C -1.9606 1.5162 -1.4269
C 0.4559 -2.3975 -0.7571
H 0.6745 -3.1161 -1.5501
H -3.1281 -0.8351 -2.0612
H 0.5103 0.7951 -0.8592
H -1.2673 -0.9607 0.8659
C -0.7558 -1.5510 -1.1311
C 0.7660 3.3070 2.1646
C -2.3097 0.3974 -0.4440
H -1.2954 2.2498 -0.9720
H -0.5790 -1.0798 -2.1040
H -0.2155 3.7579 2.0282
C -2.9051 1.0118 0.8264
C 4.1073 -1.4967 0.1541

Structure: CCO[C@H]1N[C@@H](CCCl)CC[C@@H]1C(C)(C)C

37
C11H15ClF3N3O3S
H -1.0315 1.1373 -5.4831
O -0.7169 0.4301 -2.2544
C 1.1920 -1.5688 -0.0807
N -0.7586 -1.8225 -1.5971
H 1.7761 0.8197 3.7941
C -0.6800 1.2851 -4.4633
H 1.2976 0.5579 -0.4664
N 1.1439 0.1711 1.5975
C 0.6757 -1.9618 -1.4532
H -0.8769 -0.7959 -3.9112
C -2.5119 -0.1083 3.2362
C -0.7332 0.0800 0.0524
H -2.3032 -0.4991 -1.3268
C -1.4779 -0.5965 1.1718
C 3.1479 2.5076 3.2845
F -2.7579 0.9592 3.9747
H -0.9510 1.1455 0.0876
H 3.3069 3.1329 2.4176
C -1.2074 -0.4742 -1.3044
C 2.4519 1.2241 3.0510
F -3.6592 -0.7084 2.9676
C 0.7822 -0.1262 0.2096
N 2.0969 0.9629 1.6816
H -1.2288 -2.4753 -0.9798
H 2.9576 3.0148 4.2186
H -1.0197 2.2585 -4.1156
H 1.1554 -1.3626 -2.2246
F -1.7477 -0.9344 3.9277
O -1.8877 0.3405 2.1004
H 2.2784 -1.6457 -0.0459
H 0.7743 -2.2393 0.6713
H 0.4084 1.2812 -4.4706
C -1.2049 0.1873 -3.5728
H -2.2996 0.1860 -3.5505
O -1.7202 -1.7621 1.2678
Cl 1.1102 -3.6558 -1.7953
S 4.2187 1.0551 3.3833

Structure: CCO[C@H]1N[C@H](Cl)C[C@H](/N=N/[C@@H]2CS2)[C@@H]1C(=O)OC(F)(F)F